# Reaction enthalpies from bond strengths, calculated (isolated molecules, 298.15 K, bond dissociation enthalpies in kJ/mol, ±2 kJ/mol)

COCC(C)(C)C + ClCl → Cl + COCC(C)(C)CCl: ΔH -122.7 kJ/mol
  broken: H-C in COCC(C)(C)C 428.7, Cl-Cl in ClCl 242.0
  formed: H-Cl in Cl 431.1, C-Cl in COCC(C)(C)CCl 362.3